Tautomers (computed, gas phase, 298.15 K, machine-learned potential, ±0.5 kcal/mol)

tautomer A	tautomer B	ΔH (A to B) (kcal/mol)	ΔG (A to B) (kcal/mol)
CS(=O)(=O)CC=CCC(N)=O	CS(=O)(=O)CC=CC=C(N)O	19.9	19.3
CS(=O)(=O)CC=CCC(N)=O	CS(=O)(=O)CC=CCC(=N)O	14.2	14.2
CC(=O)OC1CN(CO)CCO1	C=C(O)OC1CN(CO)CCO1	25.0	26.4